## Geometry (computed, gas phase, Å, at the energy minimum)

18
C5H11NO
C 1.1486 1.1159 -1.4858
H 0.6884 -1.9490 1.7434
H 1.3371 -1.1521 -0.4562
H 1.4562 2.1602 -1.4867
H -1.2955 1.4499 -0.4444
C 0.4704 -0.6445 -0.0311
C -0.4438 1.5781 0.2320
H -0.7650 1.3437 1.2434
H -1.2387 -2.8368 0.4771
H 0.3684 0.9829 -2.2448
C 0.0187 -1.2057 1.3222
H -0.1364 2.6220 0.2136
C -1.1919 -1.7513 0.5594
N 0.6914 0.7524 -0.1517
H -2.1650 -1.3663 0.8653
H 2.0071 0.5044 -1.7573
O -0.7472 -1.1483 -0.6719
H -0.2030 -0.4553 2.0734

Structure: CN(C)[C@H]1CCO1